# Calculated vibrations of CN(/C=C\C1CC1)CC#N, C8H12N2 (gas phase, harmonic)

Frequencies (harmonic, cm-1): 28, 72, 77, 129, 149, 213, 226, 303, 324, 350, 354, 414, 530, 615, 674, 762, 780, 826, 837, 891, 900, 931, 947, 975, 988, 1048, 1059, 1080, 1147, 1155, 1169, 1186, 1208, 1219, 1253, 1303, 1346, 1356, 1373, 1449, 1468, 1474, 1481, 1502, 1513, 1519, 1705, 2282, 2986, 3072, 3092, 3129, 3136, 3142, 3144, 3149, 3167, 3176, 3231, 3245
Zero-point energy: 5.099 eV
Entropy at 298.15 K (vibrations below 60 cm^-1 counted as 60): 428.0 J/(mol K)
Rotational constants (GHz): 2.298, 0.767, 0.660